# Computed conformers of CC(=O)c1csnn1 (gas phase, atoms numbered as in the SMILES, hydrogens last, ±0.4 kJ/mol)

conformer	shape	relative energy (kJ/mol)
1	C1-C2-C4-C5 -180°	0.0
2	C1-C2-C4-C5 1°	19.0